Bond strengths (calculated, isolated molecules, 298.15 K, from a machine-learned potential, ±0.5 kcal/mol)

COc1ccc(CC(=NO)[N+](=O)[O-])cc1

| bond | radicals formed | bond dissociation enthalpy (kcal/mol) |
| --- | --- | --- |
| C-N | COc1ccc(C[C]=NO)cc1 + O=[N+][O-] | 61.2 |
| N-O | COc1ccc(CC(=[N])[N+](=O)[O-])cc1 + hydroxyl radical ([OH]) | 63.3 |
| C-O | methyl radical ([CH3]) + [O]c1ccc(CC(=NO)[N+](=O)[O-])cc1 | 65.4 |
| C-H | COc1ccc([CH]C(=NO)[N+](=O)[O-])cc1 + hydrogen atom ([H]) | 82.0 |
| O-H | COc1ccc(CC(=N[O])[N+](=O)[O-])cc1 + hydrogen atom ([H]) | 84.1 |
| C-C | COc1cc[c]cc1 + [CH2]C(=NO)[N+](=O)[O-] | 90.9 |
| C-C | [CH2]c1ccc(OC)cc1 + O=[N+]([O-])[C]=NO | 92.8 |
| C-H | [CH2]Oc1ccc(CC(=NO)[N+](=O)[O-])cc1 + hydrogen atom ([H]) | 97.9 |
| C-O | methoxy radical (C[O]) + O=[N+]([O-])C(Cc1cc[c]cc1)=NO | 102.2 |
| C-H | COc1[c]cc(CC(=NO)[N+](=O)[O-])cc1 + hydrogen atom ([H]) | 112.7 |
| C-H | COc1c[c]c(CC(=NO)[N+](=O)[O-])cc1 + hydrogen atom ([H]) | 113.0 |

ONc1ccnnc1

| bond | radicals formed | bond dissociation enthalpy (kcal/mol) |
| --- | --- | --- |
| N-O | hydroxyl radical ([OH]) + [NH]c1ccnnc1 | 54.0 |
| O-H | [O]Nc1ccnnc1 + hydrogen atom ([H]) | 74.0 |
| N-H | O[N]c1ccnnc1 + hydrogen atom ([H]) | 76.7 |
| C-N | [NH]O + [c]1ccnnc1 | 84.6 |
| C-H | ONc1[c]nncc1 + hydrogen atom ([H]) | 107.3 |
| C-H | ONc1c[c]nnc1 + hydrogen atom ([H]) | 108.7 |
| C-H | ONc1[c]cnnc1 + hydrogen atom ([H]) | 112.4 |

C[SiH2]CS

| bond | radicals formed | bond dissociation enthalpy (kcal/mol) |
| --- | --- | --- |
| C-S | [CH2][SiH2]C + sulfanyl radical ([SH]) | 72.6 |
| C-Si | C[SiH2] + [CH2]S | 82.2 |
| S-H | C[SiH2]C[S] + hydrogen atom ([H]) | 84.4 |
| C-H | C[SiH2][CH]S + hydrogen atom ([H]) | 89.7 |
| C-Si | methyl radical ([CH3]) + [SiH2]CS | 90.3 |
| Si-H | C[SiH]CS + hydrogen atom ([H]) | 92.8 |
| C-H | [CH2][SiH2]CS + hydrogen atom ([H]) | 101.6 |

CCC(O)(CS(C)=O)OC

| bond | radicals formed | bond dissociation enthalpy (kcal/mol) |
| --- | --- | --- |
| C-S | CCC(O)(C[S]=O)OC + methyl radical ([CH3]) | 55.9 |
| C-S | [CH2]C(O)(CC)OC + C[S]=O | 58.4 |
| C-O | CCC([O])(O)CS(C)=O + methyl radical ([CH3]) | 84.8 |
| C-C | ethyl radical ([CH2]C) + CO[C](O)CS(C)=O | 85.0 |
| C-O | CC[C](O)CS(C)=O + methoxy radical (C[O]) | 87.2 |
| C-C | methyl radical ([CH3]) + [CH2]C(O)(CS(C)=O)OC | 90.8 |
| C-C | CC[C](O)OC + [CH2]S(C)=O | 91.1 |
| C-H | [CH2]OC(O)(CC)CS(C)=O + hydrogen atom ([H]) | 96.6 |
| C-H | C[CH]C(O)(CS(C)=O)OC + hydrogen atom ([H]) | 99.1 |
| C-H | [CH2]CC(O)(CS(C)=O)OC + hydrogen atom ([H]) | 100.7 |
| C-O | CC[C](CS(C)=O)OC + hydroxyl radical ([OH]) | 101.2 |
| C-H | CCC(O)([CH]S(C)=O)OC + hydrogen atom ([H]) | 101.4 |
| C-H | [CH2]S(=O)CC(O)(CC)OC + hydrogen atom ([H]) | 102.1 |
| O-H | CCC([O])(CS(C)=O)OC + hydrogen atom ([H]) | 111.1 |

NC(C(=O)O)C(F)(F)F

| bond | radicals formed | bond dissociation enthalpy (kcal/mol) |
| --- | --- | --- |
| C-C | N[CH]C(=O)O + F[C](F)F | 76.1 |
| C-C | N[CH]C(F)(F)F + O=[C]O | 80.7 |
| C-H | N[C](C(=O)O)C(F)(F)F + hydrogen atom ([H]) | 81.2 |
| C-N | amino radical ([NH2]) + O=C(O)[CH]C(F)(F)F | 85.5 |
| N-H | [NH]C(C(=O)O)C(F)(F)F + hydrogen atom ([H]) | 104.2 |
| C-O | NC([C]=O)C(F)(F)F + hydroxyl radical ([OH]) | 109.3 |
| O-H | NC(C([O])=O)C(F)(F)F + hydrogen atom ([H]) | 111.1 |
| C-F | NC([C](F)F)C(=O)O + fluorine atom ([F]) | 126.6 |

CC(=O)c1cocc1CN

| bond | radicals formed | bond dissociation enthalpy (kcal/mol) |
| --- | --- | --- |
| C-N | [CH2]c1cocc1C(C)=O + amino radical ([NH2]) | 75.8 |
| C-H | CC(=O)c1cocc1[CH]N + hydrogen atom ([H]) | 82.1 |
| C-C | methyl radical ([CH3]) + NCc1cocc1[C]=O | 85.6 |
| C-H | [CH2]C(=O)c1cocc1CN + hydrogen atom ([H]) | 96.7 |
| N-H | CC(=O)c1cocc1C[NH] + hydrogen atom ([H]) | 101.1 |
| C-C | CC(=O)c1[c]coc1 + [CH2]N | 104.8 |
| C-C | acetyl radical (C[C]=O) + NCc1[c]coc1 | 107.2 |
| C-H | CC(=O)c1[c]occ1CN + hydrogen atom ([H]) | 118.8 |
| C-H | CC(=O)c1co[c]c1CN + hydrogen atom ([H]) | 120.5 |

O=CCNC(=O)NCS

| bond | radicals formed | bond dissociation enthalpy (kcal/mol) |
| --- | --- | --- |
| C-S | [CH2]NC(=O)NCC=O + sulfanyl radical ([SH]) | 70.0 |
| C-C | formyl radical ([CH]=O) + [CH2]NC(=O)NCS | 78.2 |
| C-H | O=C[CH]NC(=O)NCS + hydrogen atom ([H]) | 79.1 |
| C-N | [CH2]C=O + [NH]C(=O)NCS | 85.4 |
| C-N | [NH]C(=O)NCC=O + [CH2]S | 86.7 |
| S-H | O=CCNC(=O)NC[S] + hydrogen atom ([H]) | 88.5 |
| C-H | O=[C]CNC(=O)NCS + hydrogen atom ([H]) | 91.9 |
| C-H | O=CCNC(=O)N[CH]S + hydrogen atom ([H]) | 93.0 |
| C-N | O=[C]NCC=O + [NH]CS | 95.6 |
| C-N | [NH]CC=O + O=[C]NCS | 96.9 |
| N-H | O=CCNC(=O)[N]CS + hydrogen atom ([H]) | 102.5 |
| N-H | O=CC[N]C(=O)NCS + hydrogen atom ([H]) | 105.1 |

CC(=O)Oc1ccc(C(N)=O)nc1

| bond | radicals formed | bond dissociation enthalpy (kcal/mol) |
| --- | --- | --- |
| C-O | acetyl radical (C[C]=O) + NC(=O)c1ccc([O])cn1 | 76.8 |
| C-C | methyl radical ([CH3]) + NC(=O)c1ccc(O[C]=O)cn1 | 94.1 |
| C-H | [CH2]C(=O)Oc1ccc(C(N)=O)nc1 + hydrogen atom ([H]) | 98.4 |
| C-O | CC([O])=O + NC(=O)c1cc[c]cn1 | 99.9 |
| C-C | CC(=O)Oc1cc[c]nc1 + N[C]=O | 100.6 |
| C-N | CC(=O)Oc1ccc([C]=O)nc1 + amino radical ([NH2]) | 104.7 |
| C-H | CC(=O)Oc1[c]nc(C(N)=O)cc1 + hydrogen atom ([H]) | 108.7 |
| C-H | CC(=O)Oc1[c]cc(C(N)=O)nc1 + hydrogen atom ([H]) | 114.3 |
| C-H | CC(=O)Oc1c[c]c(C(N)=O)nc1 + hydrogen atom ([H]) | 115.5 |
| N-H | CC(=O)Oc1ccc(C([NH])=O)nc1 + hydrogen atom ([H]) | 116.3 |